Bond strengths (calculated, isolated molecules, 298.15 K, from a machine-learned potential, ±0.02 eV):

C=C(C)C=CCC(C)C:

bond	radicals formed	bond dissociation enthalpy (eV)
C-C	[CH2]C=CC(=C)C + C[CH]C (isopropyl radical)	2.997
C-H	C=C(C)C=C[CH]C(C)C + [H] (hydrogen atom)	3.543
C-C	C=C(C)C=CC[CH]C + [CH3] (methyl radical)	3.856
C-H	[CH2]C(=C)C=CCC(C)C + [H] (hydrogen atom)	3.938
C-C	C=[C]C=CCC(C)C + [CH3] (methyl radical)	3.994
C-H	C=C(C)C=CC[C](C)C + [H] (hydrogen atom)	4.218
C-C	[CH]=CC(=C)C + [CH2]C(C)C	4.405
C-H	[CH2]C(C)CC=CC(=C)C + [H] (hydrogen atom)	4.407
C-H	C=C(C)[C]=CCC(C)C + [H] (hydrogen atom)	4.499
C-H	C=C(C)C=[C]CC(C)C + [H] (hydrogen atom)	4.690
C-H	[CH]=C(C)C=CCC(C)C + [H] (hydrogen atom)	4.886
C-C	C=[C]C + [CH]=CCC(C)C	4.940

ClCc1ccon1:

bond	radicals formed	bond dissociation enthalpy (eV)
C-Cl	[Cl] (chlorine atom) + [CH2]c1ccon1	3.186
C-H	Cl[CH]c1ccon1 + [H] (hydrogen atom)	3.874
C-C	[CH2]Cl + [c]1ccon1	4.579
C-H	ClCc1c[c]on1 + [H] (hydrogen atom)	5.156
C-H	ClCc1[c]con1 + [H] (hydrogen atom)	5.292